Calculated bond dissociation enthalpy by substituent (gas phase, 298.15 K, ±1.9 kJ/mol):

substituent: molecule, product, bond dissociation enthalpy (kJ/mol)
- H: CCNS(C)(=O)=O, [CH2]C + CS([NH])(=O)=O, 368.1
- hydroxymethyl: CCNS(=O)(=O)CCO, [CH2]C + [NH]S(=O)(=O)CCO, 370.7
- phenyl: CCNS(=O)(=O)Cc1ccccc1, [CH2]C + [NH]S(=O)(=O)Cc1ccccc1, 375.7
- formyl: CCNS(=O)(=O)CC=O, [CH2]C + [NH]S(=O)(=O)CC=O, 378.2
- mercapto: CCNS(=O)(=O)CS, [CH2]C + [NH]S(=O)(=O)CS, 378.6
- acetoxy: CCNS(=O)(=O)COC(C)=O, [CH2]C + CC(=O)OCS([NH])(=O)=O, 381.8
- carbamoyl: CCNS(=O)(=O)CC(N)=O, [CH2]C + [NH]S(=O)(=O)CC(N)=O, 382.6
- nitro: CCNS(=O)(=O)C[N+](=O)[O-], [CH2]C + [NH]S(=O)(=O)C[N+](=O)[O-], 392.1

- methylsulfonyl: COCC(N)(C#N)CS(C)(=O)=O, COC[C](N)CS(C)(=O)=O + [C]#N, 446.0
- fluoro: COCC(N)(C#N)CF, COC[C](N)CF + [C]#N, 451.5
- methylthio: COCC(N)(C#N)CSC, COC[C](N)CSC + [C]#N, 459.3
- ethynyl: C#CCC(N)(C#N)COC, C#CC[C](N)COC + [C]#N, 461.6
- H: COCC(C)(N)C#N, COC[C](C)N + [C]#N, 466.1
- 4-methylphenyl: COCC(N)(C#N)Cc1ccc(C)cc1, COC[C](N)Cc1ccc(C)cc1 + [C]#N, 467.5
- 4-aminophenyl: COCC(N)(C#N)Cc1ccc(N)cc1, COC[C](N)Cc1ccc(N)cc1 + [C]#N, 469.0